Conformers (computed, gas phase, atoms numbered as in the SMILES, hydrogens last, ±0.004 eV)

C=C/C=C(\F)C(=O)OC(F)(F)F

{"conformer": "1", "shape": "C1-C2-C3-C4 -180°; C3-C4-C6-O7 -180°; C4-C6-O8-C9 180°; C6-O8-C9-F10 -180°", "delta_e_ev": 0.000}
{"conformer": "2", "shape": "C1-C2-C3-C4 180°; C3-C4-C6-O7 0°; C4-C6-O8-C9 180°; C6-O8-C9-F10 61°", "delta_e_ev": 0.001}
{"conformer": "3", "shape": "C1-C2-C3-C4 2°; C3-C4-C6-O7 0°; C4-C6-O8-C9 179°; C6-O8-C9-F10 -180°", "delta_e_ev": 0.111}
{"conformer": "4", "shape": "C1-C2-C3-C4 1°; C3-C4-C6-O7 -180°; C4-C6-O8-C9 -180°; C6-O8-C9-F10 61°", "delta_e_ev": 0.112}

C=C/C=C(\F)C(=O)P(C)C

{"conformer": "1", "shape": "C1-C2-C3-C4 180°; C3-C4-C6-O7 7°; C4-C6-P8-C9 166°", "delta_e_ev": 0.000}
{"conformer": "2", "shape": "C1-C2-C3-C4 180°; C3-C4-C6-O7 -180°; C4-C6-P8-C9 -130°", "delta_e_ev": 0.079}
{"conformer": "3", "shape": "C1-C2-C3-C4 -2°; C3-C4-C6-O7 -7°; C4-C6-P8-C9 -166°", "delta_e_ev": 0.111}
{"conformer": "4", "shape": "C1-C2-C3-C4 -180°; C3-C4-C6-O7 0°; C4-C6-P8-C9 130°", "delta_e_ev": 0.170}

C=C/C=C(\F)C(=O)S

{"conformer": "1", "shape": "C1-C2-C3-C4 180°; C3-C4-C6-O7 -1°; C4-C6-S8-H13 -180°", "delta_e_ev": 0.000}
{"conformer": "2", "shape": "C1-C2-C3-C4 180°; C3-C4-C6-O7 0°; C4-C6-S8-H13 0°", "delta_e_ev": 0.036}
{"conformer": "3", "shape": "C1-C2-C3-C4 -180°; C3-C4-C6-O7 -179°; C4-C6-S8-H13 -180°", "delta_e_ev": 0.077}
{"conformer": "4", "shape": "C1-C2-C3-C4 0°; C3-C4-C6-O7 0°; C4-C6-S8-H13 180°", "delta_e_ev": 0.110}
{"conformer": "5", "shape": "C1-C2-C3-C4 -1°; C3-C4-C6-O7 0°; C4-C6-S8-H13 0°", "delta_e_ev": 0.151}

C=C/C=C(/F)C(=O)[SiH3]

{"conformer": "1", "shape": "C1-C2-C3-C4 -179°; C3-C4-C6-O7 -1°", "delta_e_ev": 0.000}
{"conformer": "2", "shape": "C1-C2-C3-C4 47°; C3-C4-C6-O7 -159°", "delta_e_ev": 0.214}
{"conformer": "3", "shape": "C1-C2-C3-C4 22°; C3-C4-C6-O7 -19°", "delta_e_ev": 0.219}

C=C/C=C(\F)C(=O)[SiH3]

{"conformer": "1", "shape": "C1-C2-C3-C4 -180°; C3-C4-C6-O7 0°", "delta_e_ev": 0.000}
{"conformer": "2", "shape": "C1-C2-C3-C4 180°; C3-C4-C6-O7 180°", "delta_e_ev": 0.027}
{"conformer": "3", "shape": "C1-C2-C3-C4 -1°; C3-C4-C6-O7 0°", "delta_e_ev": 0.108}
{"conformer": "4", "shape": "C1-C2-C3-C4 2°; C3-C4-C6-O7 180°", "delta_e_ev": 0.136}

C=C/C=C(\F)C(=O)c1ccc(Cl)cc1

{"conformer": "1", "shape": "C1-C2-C3-C4 180°; C3-C4-C6-O7 -14°; C4-C6-C8-C9 157°", "delta_e_ev": 0.000}
{"conformer": "2", "shape": "C1-C2-C3-C4 -179°; C3-C4-C6-O7 -156°; C4-C6-C8-C9 38°", "delta_e_ev": 0.032}
{"conformer": "3", "shape": "C1-C2-C3-C4 3°; C3-C4-C6-O7 17°; C4-C6-C8-C9 -156°", "delta_e_ev": 0.114}
{"conformer": "4", "shape": "C1-C2-C3-C4 -4°; C3-C4-C6-O7 156°; C4-C6-C8-C9 -39°", "delta_e_ev": 0.147}